Bond dissociation enthalpies, calculated (isolated molecules, 298.15 K, machine-learned potential, ±0.5 kcal/mol)

Nc1c[nH]c(NO)c1:

| bond | radicals formed | bond dissociation enthalpy (kcal/mol) |
| --- | --- | --- |
| C-H | Nc1[c]c(NO)[nH]c1 + [H] (hydrogen atom) | 120.0 |
| C-H | Nc1[c][nH]c(NO)c1 + [H] (hydrogen atom) | 110.7 |
| C-N | [NH2] (amino radical) + ONc1c[c]c[nH]1 | 105.5 |
| C-N | Nc1c[c][nH]c1 + [NH]O | 90.0 |
| N-H | [NH]c1c[nH]c(NO)c1 + [H] (hydrogen atom) | 84.7 |
| N-H | NC1=C[N]C(NO)=C1 + [H] (hydrogen atom) | 75.9 |
| O-H | Nc1c[nH]c(N[O])c1 + [H] (hydrogen atom) | 69.5 |
| N-H | Nc1c[nH]c([N]O)c1 + [H] (hydrogen atom) | 66.8 |
| N-O | [NH]c1cc(N)c[nH]1 + [OH] (hydroxyl radical) | 36.4 |

COC(=O)C1(N)CC1:

| bond | radicals formed | bond dissociation enthalpy (kcal/mol) |
| --- | --- | --- |
| C-H | COC(=O)C1(N)[CH]C1 + [H] (hydrogen atom) | 110.6 |
| C-H | [CH2]OC(=O)C1(N)CC1 + [H] (hydrogen atom) | 99.3 |
| C-O | C[O] (methoxy radical) + NC1([C]=O)CC1 | 99.1 |
| C-C | CO[C]=O + N[C]1CC1 | 96.6 |
| C-N | COC(=O)[C]1CC1 + [NH2] (amino radical) | 96.5 |
| N-H | COC(=O)C1([NH])CC1 + [H] (hydrogen atom) | 96.3 |
| C-O | [CH3] (methyl radical) + NC1(C([O])=O)CC1 | 86.4 |